## Bird cut from silicon carbide, C13H36Si12, heated, 1.5 ps at each temperature, computed

| temperature (K) | bonds left from before heating | pieces | outcome |
| --- | --- | --- | --- |
| 300 | 100% | 1 | holds its shape |
| 700 | 100% | 1 | holds its shape |
| 1100 | 100% | 1 | holds its shape |
| 1600 | 100% | 1 | holds its shape |
| 2200 | 100% | 1 | holds its shape |

---

## Snake cut from different solids and heated, 1.5 ps at each temperature

| cut from | atoms | 300 K | 700 K | 1100 K | 1600 K | 2200 K |
| --- | --- | --- | --- | --- | --- | --- |
| magnesium oxide | Mg15O15 | bends but holds | bends but holds | bends but holds | bends but holds | rearranges |
| zinc sulfide | Zn10S10 | loses its shape without heat | loses its shape without heat | loses its shape without heat | loses its shape without heat | loses its shape without heat |
| copper | Cu30 | loses its shape without heat | loses its shape without heat | loses its shape without heat | loses its shape without heat | loses its shape without heat |
| silicon | H18Si13 | bends but holds | bends but holds | bends but holds | bends but holds | bends but holds |
| germanium | Ge8H12 | bends but holds | bends but holds | bends but holds | bends but holds | loses its order and sheds a piece |
| cubic boron nitride | B11H40N11 | loses its shape without heat | loses its shape without heat | loses its shape without heat | loses its shape without heat | loses its shape without heat |
| calcium oxide | Ca13O13 | holds its shape | bends but holds | bends but holds | holds its shape | bends but holds |
| silver | Ag30 | loses its shape without heat | loses its shape without heat | loses its shape without heat | loses its shape without heat | loses its shape without heat |
| zinc oxide | Zn10O10 | bends but holds | bends but holds | bends but holds | bends but holds | bends but holds |
| table salt | Na12Cl12 | loses its shape without heat | loses its shape without heat | loses its shape without heat | loses its shape without heat | loses its shape without heat |
| potassium bromide | K12Br12 | bends but holds | bends but holds | bends but holds | bends but holds | loses its order |
| diamond | C14H24 | holds its shape | holds its shape | holds its shape | holds its shape | holds its shape |
| lithium fluoride | Li10F10 | bends but holds | bends but holds | bends but holds | loses its order | loses its order |
| silicon carbide | C11H40Si11 | holds its shape | holds its shape | bends but holds | holds its shape | holds its shape |
| gold | Au30 | loses its shape without heat | loses its shape without heat | loses its shape without heat | loses its shape without heat | loses its shape without heat |
| silver chloride | Ag17Cl17 | loses its shape without heat | loses its shape without heat | loses its shape without heat | loses its shape without heat | loses its shape without heat |

---

## Wagon cut from germanium, Ge21H28, heated, 1.5 ps at each temperature

| temperature (K) | bonds left from before heating | pieces | outcome |
| --- | --- | --- | --- |
| 300 | 100% | 1 | holds its shape |
| 700 | 100% | 1 | holds its shape |
| 1100 | 100% | 1 | holds its shape |
| 1600 | 100% | 1 | holds its shape |
| 2200 | 95% | 2 | loses a piece |

Pieces at the end of 2200 K: Ge21H27 and H

Relaxed (Å):
Ge -8.41 -2.86 0.20
Ge -8.47 2.82 -0.17
Ge -7.06 -4.21 -1.27
Ge -6.97 -1.34 1.38
Ge -7.06 1.47 -1.58
Ge -7.10 4.16 1.29
Ge -5.62 -5.50 0.15
Ge -5.78 -2.83 -2.78
Ge -5.12 -2.28 2.62
Ge -5.74 0.05 -0.16
Ge -5.51 2.82 -2.84
Ge -5.81 2.72 2.72
Ge -5.58 5.50 -0.00
Ge -4.09 -4.03 1.29
Ge -4.33 -1.36 -1.53
Ge -4.38 1.31 1.39
Ge -4.14 4.10 -1.32
Ge -2.78 -2.69 -0.23
Ge -3.43 -0.51 2.67
Ge -2.84 2.64 0.09
Ge -1.58 -1.33 1.35
H -9.42 -2.03 -0.59
H -9.17 -3.77 1.17
H -9.37 3.72 -1.01
H -9.36 1.90 0.66
H -7.96 -5.15 -2.08
H -7.79 -0.42 2.29
H -7.91 0.61 -2.53
H -8.00 5.07 2.13
H -4.81 -6.51 -0.66
H -6.47 -6.27 1.17
H -4.96 -3.73 -3.71
H -6.74 -2.00 -3.64
H -5.51 -2.75 4.02
H -4.64 1.92 -3.71
H -6.27 3.79 -3.75
H -4.95 3.55 3.67
H -6.73 1.83 3.57
H -4.75 6.37 0.94
H -6.37 6.43 -0.93
H -3.14 -4.84 2.18
H -3.55 -0.47 -2.50
H -3.19 4.98 -2.14
H -1.90 -3.53 -1.16
H -3.05 -0.10 4.09
H -1.91 3.45 0.99
H -1.99 1.72 -0.78
H -0.62 -2.19 2.16
H -0.80 -0.18 0.71